Conformers (calculated, gas phase, atoms numbered as in the SMILES, hydrogens last, ±0.1 kcal/mol)

CCN(C)C(=O)O

conformer: shape | ΔE (kcal/mol)
1: C1-C2-N3-C4 83°; C2-N3-C5-O6 174°; N3-C5-O7-H16 -178° | 0.00
2: C1-C2-N3-C4 79°; C2-N3-C5-O6 -7°; N3-C5-O7-H16 178° | 0.03
3: C1-C2-N3-C4 75°; C2-N3-C5-O6 -8°; N3-C5-O7-H16 1° | 7.35
4: C1-C2-N3-C4 83°; C2-N3-C5-O6 160°; N3-C5-O7-H16 -6° | 7.71

CCN(CF)C(=O)O

1: C1-C2-N3-C4 -87°; C2-N3-C4-F5 77°; C2-N3-C6-O7 7°; N3-C6-O8-H16 -179° | 0.00
2: C1-C2-N3-C4 -89°; C2-N3-C4-F5 72°; C2-N3-C6-O7 -174°; N3-C6-O8-H16 178° | 0.26
3: C1-C2-N3-C4 -99°; C2-N3-C4-F5 -78°; C2-N3-C6-O7 -5°; N3-C6-O8-H16 179° | 0.30

CCN(F)C(=O)O

1: C1-C2-N3-F4 61°; C2-N3-C5-O6 -36°; N3-C5-O7-H13 175° | 0.00
2: C1-C2-N3-F4 61°; C2-N3-C5-O6 -41°; N3-C5-O7-H13 -7° | 0.21
3: C1-C2-N3-F4 69°; C2-N3-C5-O6 37°; N3-C5-O7-H13 -175° | 0.25
4: C1-C2-N3-F4 -70°; C2-N3-C5-O6 -42°; N3-C5-O7-H13 -7° | 0.46
5: C1-C2-N3-F4 63°; C2-N3-C5-O6 140°; N3-C5-O7-H13 -174° | 1.07

CCN(NC(C)=O)C(=O)O

1: C1-C2-N3-N4 68°; C2-N3-N4-C5 87°; N3-N4-C5-C6 165°; C2-N3-C8-O9 -166°; N3-C8-O10-H20 177° | 0.00
2: C1-C2-N3-N4 -69°; C2-N3-N4-C5 -86°; N3-N4-C5-C6 -170°; C2-N3-C8-O9 -16°; N3-C8-O10-H20 179° | 0.07
3: C1-C2-N3-N4 75°; C2-N3-N4-C5 115°; N3-N4-C5-C6 -16°; C2-N3-C8-O9 -9°; N3-C8-O10-H20 179° | 0.53
4: C1-C2-N3-N4 -70°; C2-N3-N4-C5 121°; N3-N4-C5-C6 -15°; C2-N3-C8-O9 -13°; N3-C8-O10-H20 178° | 1.01

CN(Br)C(=O)O

1: C1-N2-C4-O5 -16°; N2-C4-O6-H10 176° | 0.00
2: C1-N2-C4-O5 -163°; N2-C4-O6-H10 176° | 0.86
3: C1-N2-C4-O5 -18°; N2-C4-O6-H10 -5° | 3.16

CN(C#N)C(=O)O

1: C1-N2-C5-O6 -2°; N2-C5-O7-H11 -180° | 0.00
2: C1-N2-C5-O6 -179°; N2-C5-O7-H11 -180° | 1.61
3: C1-N2-C5-O6 -2°; N2-C5-O7-H11 -1° | 3.20